# Calculated tautomeric equilibria (isolated molecules, 298.15 K, machine-learned potential, ±0.5 kcal/mol)

tautomer A: tautomer B, ΔH (A to B) (kcal/mol), ΔG (A to B) (kcal/mol), B at equilibrium (%)
- COC(=O)CC(=O)Nc1cccc(S)c1: COC(O)=CC(O)=Nc1cccc(S)c1, 23.0, 23.6, <1
- COC(=O)CC(=O)Nc1cccc(S)c1: COC(=O)C=C(O)Nc1cccc(S)c1, 9.1, 9.5, <1
- COC(=O)CC(=O)Nc1cccc(S)c1: COC(=O)CC(O)=NC1=CC=CC(=S)C1, 35.6, 35.7, <1
- COC(=O)CC(=O)Nc1cccc(S)c1: COC(=O)C=C(O)NC1=CC=CC(=S)C1, 31.8, 32.5, <1
- O=C(Br)Cc1ccc(Cl)cc1: OC(Br)=Cc1ccc(Cl)cc1, 15.8, 15.7, <1
- Cc1ccc(CC(=O)C=[N+]=[N-])cc1: Cc1ccc(C=C(O)C=[N+]=[N-])cc1, 12.8, 12.9, <1
- COCNC(=O)OC[N+](=O)[O-]: COCN=C(O)OC[N+](=O)[O-], 17.9, 18.5, <1
- COCNC(=O)OC[N+](=O)[O-]: COCNC(=O)OC=[N+]([O-])O, 17.3, 16.6, <1
- COCNC(=O)OC[N+](=O)[O-]: COCN=C(O)OC=[N+]([O-])O, 35.9, 36.0, <1
- NC(=O)C(=S)Cc1ccccc1: N=C(O)C(S)=Cc1ccccc1, 11.7, 11.7, <1
- NC(=O)C(=S)Cc1ccccc1: N=C(O)C(=S)Cc1ccccc1, 13.8, 14.1, <1
- NC(=O)C(=S)Cc1ccccc1: NC(=O)C(S)=Cc1ccccc1, -2.0, -1.8, 96
- CC(=O)OCOC(=O)C[N+](=O)[O-]: CC(=O)OCOC(O)=C=[N+]([O-])O, 59.3, 59.4, <1
- CC(=O)OCOC(=O)C[N+](=O)[O-]: C=C(O)OCOC(=O)C[N+](=O)[O-], 25.6, 26.2, <1
- CC(=O)OCOC(=O)C[N+](=O)[O-]: CC(=O)OCOC(=O)C=[N+]([O-])O, 7.8, 8.7, <1
- CC(=O)OCOC(=O)C[N+](=O)[O-]: C=C(O)OCOC(O)=C[N+](=O)[O-], 36.7, 38.7, <1
- CCc1cccc(C(=O)OC[N+](=O)[O-])c1: CCc1cccc(C(=O)OC=[N+]([O-])O)c1, 15.9, 15.2, <1
- Oc1ccc2c(Br)c[nH]c2c1: O=C1C=c2[nH]cc(Br)c2=CC1, 21.3, 20.4, <1
- Oc1ccc2c(Br)c[nH]c2c1: O=C1C=CC2C(Br)=CNC2=C1, 31.2, 31.2, <1
- Oc1ccc2c(Br)c[nH]c2c1: O=C1C=Cc2c(Br)c[nH]c2C1, 11.6, 11.2, <1
- Oc1ccc2c(Br)c[nH]c2c1: OC1=CC2=NC=C(Br)C2C=C1, 36.1, 36.1, <1
- CC(=O)NCSCNC(C)=O: C=C(O)NCSCN=C(C)O, 41.9, 43.4, <1
- CC(=O)NCSCNC(C)=O: C=C(O)NCSCNC(C)=O, 25.3, 26.7, <1
- CC(=O)NCSCNC(C)=O: C=C(O)NCSCNC(=C)O, 53.2, 55.5, <1
- CC(=O)NCSCNC(C)=O: CC(O)=NCSCN=C(C)O, 28.5, 30.1, <1
- CC(=O)N1CCCSC1: C=C(O)N1CCCSC1, 24.4, 24.6, <1
- C#CCC1C=CC=CC1=O: C#CCc1ccccc1O, -19.6, -18.8, >99
- C#CCC1C=CC=CC1=O: C#CCC1=CC=CCC1=O, -3.0, -3.3, >99
- C#CC=CC1CC1OC(C)=O: C#CC=CC1CC1OC(=C)O, 26.6, 27.4, <1